**Bonds broken and formed (computed, gas phase, 298.15 K, bond dissociation enthalpies in kJ/mol, ±1.9 kJ/mol)**

COCCC=N + CCl (chloromethane) -> C (methane) + COCCC(=N)Cl; broken H-C in COCCC=N 399, C-Cl in CCl (chloromethane) 350; formed H-C in C (methane) 438, C-Cl in COCCC(=N)Cl 361; ΔH 749 - 799 = -50 kJ/mol